Calculated geometry and vibrations (gas phase, Å, at the energy minimum)

CCC1=C[C@@H]1[Si](C)(C)C, C8H16Si:

Vibrational wavenumbers, cm⁻¹: 24, 50, 78, 140, 144, 160, 161, 167, 182, 198, 204, 213, 260, 335, 348, 486, 600, 670, 671, 681, 690, 701, 711, 766, 775, 792, 857, 862, 876, 921, 980, 1025, 1039, 1096, 1104, 1142, 1283, 1284, 1285, 1291, 1309, 1368, 1417, 1457, 1458, 1460, 1468, 1471, 1476, 1480, 1504, 1512, 1836, 3006, 3023, 3025, 3025, 3027, 3046, 3058, 3105, 3106, 3107, 3108, 3109, 3111, 3124, 3126, 3286
Zero-point energy: 134.2 kcal/mol
Entropy at 298.15 K (vibrations below 60 cm^-1 counted as 60): 478.9 J/(mol K)
Rotational constants (GHz): 2.356, 0.724, 0.687

25
CCC1=C[C@@H]1[Si](C)(C)C
H 0.7668 2.2181 -2.9034
H 1.5713 -1.1726 -2.0819
Si -0.6779 -1.0181 0.8642
C 1.0202 -0.5490 0.2589
H -1.0792 1.0091 2.2385
C 1.2157 2.0909 -0.7934
C 1.5115 2.5892 -2.2009
H -2.0625 -0.3373 2.8155
H 2.4884 2.2417 -2.5331
H 1.8524 -0.7521 0.9391
H 1.5046 3.6770 -2.2385
H -2.9300 -0.8527 -0.1539
H -1.7277 -3.1465 1.6054
C 1.3652 -0.5481 -1.2337
H -1.9005 0.4695 -0.7044
C -0.7437 -2.8501 1.2383
C 1.2229 0.6187 -0.7009
H 1.9454 2.4851 -0.0817
H -1.7051 -1.1395 -1.3913
C -1.0803 -0.0660 2.4251
C -1.9176 -0.5961 -0.4696
H -0.5264 -3.4399 0.3468
H -0.0106 -3.1188 2.0005
H 0.2427 2.4545 -0.4523
H -0.3457 -0.2670 3.2067

N#CC/C=N/CCF, C5H7FN2:

Vibrational wavenumbers, cm⁻¹: 31, 79, 89, 151, 248, 289, 356, 370, 450, 526, 592, 828, 895, 909, 965, 1006, 1074, 1099, 1111, 1153, 1235, 1262, 1293, 1312, 1376, 1405, 1429, 1463, 1490, 1511, 1732, 2301, 3007, 3044, 3062, 3068, 3090, 3131, 3132
Zero-point energy: 73.7 kcal/mol
Entropy at 298.15 K (vibrations below 60 cm^-1 counted as 60): 385.6 J/(mol K)
Rotational constants (GHz): 6.630, 0.758, 0.724

15
N#CC/C=N/CCF
N -1.9822 3.0927 -2.1223
C -1.8383 0.8269 -0.8172
C -1.9328 2.0884 -1.5526
F 0.5845 -1.1888 2.2978
C -0.4583 0.6230 -0.2537
H -2.5648 0.8528 -0.0035
H -0.0329 1.4452 0.3289
H 0.9535 -2.5731 0.8910
C 1.3892 -1.6486 1.2651
H -2.0839 -0.0055 -1.4724
H 2.3800 -1.8388 1.6748
H 2.1650 -0.9425 -0.5743
N 0.1533 -0.4662 -0.4484
H 1.8140 0.3384 0.6067
C 1.4535 -0.6040 0.1801

c1ccc2cc(O[C@@H]3CC[C@@H]4CC[C@@H]4CC3)ccc2c1, C19H22O:

Vibrational wavenumbers, cm⁻¹: 28, 38, 54, 102, 129, 142, 185, 206, 213, 246, 283, 315, 323, 332, 357, 393, 408, 439, 479, 500, 519, 534, 544, 572, 617, 629, 632, 654, 733, 756, 756, 773, 774, 785, 820, 826, 853, 877, 879, 882, 914, 934, 938, 947, 963, 965, 979, 980, 990, 993, 1025, 1039, 1040, 1058, 1066, 1110, 1134, 1140, 1158, 1164, 1168, 1171, 1200, 1203, 1220, 1225, 1242, 1250, 1257, 1266, 1271, 1285, 1289, 1295, 1318, 1346, 1356, 1372, 1380, 1385, 1388, 1399, 1403, 1405, 1422, 1429, 1477, 1484, 1485, 1492, 1495, 1505, 1506, 1519, 1552, 1626, 1646, 1677, 3012, 3019, 3032, 3034, 3036, 3046, 3049, 3060, 3062, 3066, 3075, 3089, 3098, 3110, 3126, 3170, 3174, 3178, 3191, 3204, 3204, 3205
Zero-point energy: 229.8 kcal/mol
Entropy at 298.15 K (vibrations below 60 cm^-1 counted as 60): 531.1 J/(mol K)
Rotational constants (GHz): 1.050, 0.139, 0.135

42
c1ccc2cc(O[C@@H]3CC[C@@H]4CC[C@@H]4CC3)ccc2c1
H 1.8585 5.3353 1.4322
H 0.1082 1.3663 3.2911
H 1.5024 -4.1850 0.0318
H -0.9730 4.2603 0.9682
C 0.9538 -5.5148 -1.5456
H 0.1919 2.5750 -0.4390
C -1.2278 1.4434 1.6023
C 0.1370 -5.7212 -2.6775
H 1.9002 2.3537 -0.7084
H -1.3722 -4.8934 -3.9424
C -0.1649 4.5200 1.6513
C 0.8759 -4.3420 -0.8368
C -0.7414 -4.7447 -3.0756
H 0.9540 3.6157 3.2445
C -0.4764 2.1159 2.7483
C -0.9922 -1.1240 -0.9034
H -2.1341 0.9661 1.9761
C 0.4258 3.2753 2.3505
C -1.8080 -1.3283 -2.0468
H -0.3746 -0.5133 1.5061
H 1.1416 4.9613 -0.1477
H 0.2054 -6.6489 -3.2275
H -2.3620 -2.6447 -3.6197
C -0.8400 -3.5271 -2.3632
C -0.1126 -2.0997 -0.5016
C -0.4186 0.3806 0.8770
H 1.6445 -6.2868 -1.2364
H -1.2048 2.5021 3.4655
H 1.6616 0.6276 1.3423
C 1.4713 3.1832 1.2027
C 1.1778 4.6717 0.9015
C -0.0230 -3.3187 -1.2249
O -1.1871 0.0730 -0.2926
H -2.4862 -0.5369 -2.3325
C 0.9989 0.7998 0.4892
H -1.5544 2.1852 0.8726
C 1.1180 2.2575 0.0471
C -1.7339 -2.4950 -2.7512
H -0.4928 5.3416 2.2849
H 2.4861 2.9524 1.5329
H 1.3369 0.1297 -0.3014
H 0.5301 -1.9680 0.3561

CP(C)c1ccc(Cl)cc1CO, C9H12ClOP:

Vibrational wavenumbers, cm⁻¹: 24, 64, 98, 141, 157, 168, 199, 211, 222, 238, 290, 303, 336, 362, 425, 458, 490, 534, 559, 643, 692, 716, 730, 755, 826, 837, 884, 891, 903, 921, 965, 972, 979, 1070, 1085, 1132, 1155, 1210, 1222, 1289, 1305, 1319, 1334, 1387, 1420, 1434, 1464, 1467, 1476, 1478, 1499, 1509, 1600, 1628, 3023, 3031, 3034, 3107, 3119, 3120, 3132, 3133, 3175, 3194, 3211, 3746
Zero-point energy: 119.4 kcal/mol
Entropy at 298.15 K (vibrations below 60 cm^-1 counted as 60): 476.0 J/(mol K)
Rotational constants (GHz): 1.180, 0.419, 0.342

24
CP(C)c1ccc(Cl)cc1CO
H 1.9254 -1.0208 2.0671
C -0.1887 1.4294 -0.0990
H 1.0993 -2.5338 2.4478
C 1.2459 -1.7768 1.6776
C 0.7284 1.6629 -2.3161
H -0.5869 -2.8600 -0.3193
C -0.8120 2.0860 1.1133
H -1.4397 -3.1660 1.2030
H 1.4568 -0.1199 -3.2577
H -0.0643 3.2879 -1.1742
C 0.0740 0.0500 -0.1407
C 0.9999 0.3040 -2.3759
H 1.6975 -2.2440 0.8022
O -2.1344 1.6520 1.3718
H -2.1365 -2.0626 0.0129
C 0.6688 -0.4874 -1.2839
P -0.3732 -1.0037 1.2947
C 0.1403 2.2265 -1.1933
H -0.8686 3.1595 0.9457
C -1.2042 -2.4078 0.4566
H 0.8839 -1.5470 -1.3340
Cl 1.1262 2.6713 -3.6646
H -0.1769 1.9197 1.9878
H -2.0609 0.7809 1.7781

C[Si](C)(C)c1cccc([N+](=O)[O-])c1CSCCO, C12H19NO3SSi:

Vibrational wavenumbers, cm⁻¹: 37, 42, 47, 60, 78, 87, 108, 121, 132, 145, 149, 162, 176, 195, 207, 211, 220, 230, 255, 290, 301, 305, 356, 360, 378, 408, 472, 485, 511, 581, 618, 644, 677, 686, 699, 703, 720, 731, 747, 770, 781, 790, 824, 828, 841, 864, 867, 870, 883, 926, 948, 953, 1002, 1036, 1097, 1107, 1145, 1148, 1180, 1194, 1226, 1236, 1252, 1270, 1291, 1297, 1304, 1317, 1322, 1397, 1408, 1417, 1450, 1456, 1459, 1461, 1461, 1468, 1473, 1478, 1483, 1495, 1508, 1584, 1607, 1642, 3027, 3027, 3027, 3028, 3041, 3081, 3097, 3106, 3106, 3108, 3109, 3116, 3120, 3121, 3152, 3188, 3205, 3223, 3805
Zero-point energy: 185.6 kcal/mol
Entropy at 298.15 K (vibrations below 60 cm^-1 counted as 60): 630.7 J/(mol K)
Rotational constants (GHz): 0.498, 0.258, 0.190

37
C[Si](C)(C)c1cccc([N+](=O)[O-])c1CSCCO
O -0.1043 4.2258 2.5466
C 2.2905 -1.4102 -1.6835
H 1.2667 -4.4409 -1.5028
C 1.2105 2.1751 2.6713
H 1.1911 3.6155 1.0549
N -2.1327 2.3423 -0.0018
H 1.3519 -1.5686 1.5931
Si 0.8157 -2.1404 -0.7934
H 2.1884 1.7558 2.4256
C -3.0655 0.4914 -1.2321
O -3.2019 2.5926 0.5270
H 3.1264 -2.1114 -1.6479
C -1.9601 0.9976 -0.5671
S -0.0821 1.0443 2.1079
H -1.7598 -2.4870 -2.0928
H 0.2169 -3.6616 -2.6801
H 1.2555 0.2110 0.2936
H -0.8040 3.9357 1.9539
H 1.9086 4.1828 2.5588
H 0.6622 1.8428 -0.0275
C -1.8050 -1.4986 -1.6567
H 1.1101 2.1861 3.7563
C -2.9783 -0.7679 -1.7995
H 2.6325 -0.4663 -1.2608
H -3.9639 1.0863 -1.2936
C -0.7619 0.2923 -0.4129
H -3.8198 -1.1801 -2.3369
O -1.2081 3.1420 -0.1078
C 1.1882 -2.4718 1.0057
H 2.0760 -3.1013 1.0914
H -0.4482 -4.2582 -1.1541
H 2.0488 -1.2349 -2.7330
C -0.6929 -1.0059 -0.9601
C 1.0881 3.5967 2.1430
H 0.3555 -3.0072 1.4648
C 0.3925 0.8661 0.3633
C 0.4125 -3.7702 -1.6127

CO[C@@](CN)(Oc1nnno1)C(=O)NC=O, C6H9N5O5:

Vibrational wavenumbers, cm⁻¹: 36, 48, 63, 89, 104, 110, 130, 145, 174, 185, 200, 246, 253, 280, 313, 338, 359, 366, 422, 454, 555, 596, 646, 674, 694, 717, 762, 770, 790, 844, 863, 913, 999, 1012, 1038, 1045, 1048, 1112, 1127, 1151, 1169, 1187, 1195, 1200, 1267, 1300, 1378, 1394, 1402, 1421, 1449, 1482, 1494, 1512, 1520, 1523, 1614, 1672, 1772, 1806, 3047, 3076, 3080, 3126, 3140, 3172, 3518, 3606, 3607
Zero-point energy: 114.1 kcal/mol
Entropy at 298.15 K (vibrations below 60 cm^-1 counted as 60): 530.0 J/(mol K)
Rotational constants (GHz): 0.655, 0.464, 0.341

25
CO[C@@](CN)(Oc1nnno1)C(=O)NC=O
O -0.3195 -0.6033 1.0564
C 0.2744 -0.9203 2.3160
C 0.6136 1.6639 1.0087
N 1.4340 -2.7465 -2.2184
O 2.9336 -1.5525 -1.2215
H 0.1574 -0.1020 3.0254
C -0.5072 0.6171 -0.9719
H 1.3111 1.4659 1.8222
O -0.0696 1.3437 -1.8327
C -2.6324 0.1845 -2.0456
H -1.1649 1.6937 2.0276
N -0.5678 2.3268 1.5134
O -3.6985 -0.3721 -2.0664
C 0.3343 0.3418 0.2929
C 1.7240 -1.1404 -0.9092
H -1.1149 2.7272 0.7643
H 1.3304 -1.1566 2.1993
H 1.1197 2.3113 0.2971
H -2.2504 0.8340 -2.8376
H -1.9846 -0.5996 -0.2478
N 0.7626 -1.8156 -1.4673
H -0.2559 -1.7936 2.6783
N 2.6723 -2.6504 -2.1184
O 1.6536 -0.1176 -0.0899
N -1.7552 0.0605 -0.9750